Calculated positions (Å) and forces (kcal/mol/Å, ±0.2), distorted molecules. Atoms in the order of the SMILES, hydrogens last

C=CCC[C@H](C=C)CC(C)=O

Energy above the relaxed shape: 23.7 kcal/mol

atom	x (Å)	y (Å)	z (Å)	Fx (kcal/mol/Å)	Fy (kcal/mol/Å)	Fz (kcal/mol/Å)
C1	-1.519	2.378	-1.231	9.7	0.1	0.2
C2	-1.062	1.248	-1.769	-48.3	-22.4	-9.2
C3	0.261	0.714	-1.954	106.0	140.7	63.0
C4	0.729	-0.368	-1.077	-14.0	-44.3	2.6
C5	0.602	-0.165	0.436	-1.8	5.0	-1.7
C6	1.638	0.795	0.937	0.1	0.9	-0.1
C7	1.369	1.948	1.547	-0.1	-0.6	0.0
C8	0.744	-1.507	1.173	0.2	0.1	-1.8
C9	-0.297	-2.521	0.756	0.5	-1.2	-1.0
C10	-1.743	-2.134	0.945	0.0	0.0	0.6
O11	0.015	-3.593	0.283	-0.4	0.9	0.8
H12	-0.838	3.128	-0.848	1.0	-0.2	0.0
H13	-2.577	2.585	-1.165	0.7	-1.4	-1.3
H14	-1.774	0.516	-2.140	-16.6	4.0	1.6
H15	1.003	1.721	-1.564	-38.4	-53.3	-23.1
H16	0.621	0.689	-2.937	-0.7	-16.1	-37.0
H17	1.750	-0.687	-1.304	-1.4	3.6	-3.2
H18	0.078	-1.188	-1.393	3.5	-16.3	10.1
H19	-0.381	0.259	0.655	0.1	0.0	0.2
H20	2.673	0.501	0.782	-0.2	0.1	-0.1
H21	2.156	2.600	1.898	0.0	-0.1	-0.1
H22	0.347	2.266	1.711	0.2	0.1	-0.1
H23	1.727	-1.941	0.987	0.1	-0.2	-0.1
H24	0.645	-1.332	2.247	0.1	0.5	0.1
H25	-2.006	-1.342	0.242	0.0	0.0	-0.2
H26	-1.908	-1.741	1.948	0.0	0.0	-0.3
H27	-2.377	-2.997	0.768	-0.1	-0.1	0.0

Nc1ccc(CC[C@H](Cl)CO)cc1

Energy above the relaxed shape: 47.8 kcal/mol

atom	x (Å)	y (Å)	z (Å)	Fx (kcal/mol/Å)	Fy (kcal/mol/Å)	Fz (kcal/mol/Å)
N1	-0.222	-0.964	-4.294	-0.6	0.4	-0.4
C2	-0.498	-0.879	-2.926	0.1	0.1	0.5
C3	-1.366	0.099	-2.434	-0.1	-0.3	0.3
C4	-1.590	0.218	-1.069	0.4	-0.4	-0.7
C5	-0.962	-0.625	-0.152	1.7	0.1	0.2
C6	-1.170	-0.451	1.328	8.7	-3.1	-1.5
C7	-0.373	0.722	1.903	-50.6	13.2	48.8
C8	1.055	0.671	1.998	67.7	-62.8	-223.0
Cl9	1.779	-0.835	2.530	0.4	-8.5	27.9
C10	1.891	1.830	2.179	2.8	23.1	39.1
O11	1.706	2.079	3.556	13.9	30.6	33.6
C12	-0.099	-1.598	-0.653	0.6	0.1	0.3
C13	0.135	-1.726	-2.017	-0.6	-0.1	0.1
H14	0.087	-1.873	-4.593	0.1	-0.3	0.0
H15	-0.964	-0.625	-4.884	0.3	0.0	0.4
H16	-1.865	0.765	-3.125	0.0	0.1	0.0
H17	-2.272	0.980	-0.713	-0.4	0.4	0.2
H18	-2.228	-0.279	1.535	1.6	1.9	0.7
H19	-0.888	-1.366	1.849	-0.5	-0.3	-0.2
H20	-0.570	0.831	2.969	-31.7	2.3	6.6
H21	-0.697	1.648	1.417	6.5	-0.6	1.0
H22	1.347	0.457	0.629	-14.8	13.9	70.0
H23	2.950	1.710	1.937	-4.2	-7.3	-2.9
H24	1.517	2.710	1.655	-3.1	-4.6	-1.8
H25	2.017	1.303	4.028	1.7	1.6	1.1
H26	0.404	-2.265	0.036	-0.1	0.3	-0.3
H27	0.812	-2.489	-2.379	0.2	0.0	-0.1

O=C/C=C/[C@H](O)C1CC1

Energy above the relaxed shape: 175.3 kcal/mol

atom	x (Å)	y (Å)	z (Å)	Fx (kcal/mol/Å)	Fy (kcal/mol/Å)	Fz (kcal/mol/Å)
O1	1.245	-1.705	4.150	-49.5	19.3	-97.5
C2	0.960	-1.017	3.029	230.5	15.4	327.5
C3	0.176	-1.288	2.057	-50.6	142.6	-155.1
C4	0.149	-0.016	1.325	-224.9	-323.1	-74.9
C5	-0.780	0.034	0.091	103.0	-100.7	-71.1
O6	-1.403	-1.239	-0.174	35.5	6.5	75.9
C7	0.166	0.296	-1.347	82.2	-196.1	161.8
C8	-0.427	0.694	-2.492	-108.0	31.8	-154.9
C9	0.450	1.612	-1.656	144.5	-96.4	-210.5
H10	1.790	-0.029	3.393	-66.2	-40.7	-65.7
H11	-0.456	-2.084	1.920	-27.5	-37.1	-11.3
H12	0.606	0.744	1.371	160.4	229.1	43.7
H13	-1.438	0.754	-0.078	-68.6	81.5	10.0
H14	-1.885	-1.213	-0.955	-26.2	9.2	-46.6
H15	0.997	-0.588	-1.441	-43.8	52.5	13.3
H16	-1.527	0.804	-2.559	10.2	10.5	18.3
H17	-0.262	0.373	-3.642	19.6	14.4	69.2
H18	0.154	2.276	-1.122	-89.4	184.9	135.9
H19	1.409	1.822	-2.251	-31.3	-3.4	32.0

C=CC/C=C/C=C/C=C\COC

Energy above the relaxed shape: 48.2 kcal/mol

atom	x (Å)	y (Å)	z (Å)	Fx (kcal/mol/Å)	Fy (kcal/mol/Å)	Fz (kcal/mol/Å)
C1	1.136	-5.947	0.922	-65.0	161.4	25.5
C2	0.965	-4.537	1.312	-14.4	-113.2	-64.4
C3	-0.248	-3.684	0.882	10.7	-67.1	54.1
C4	0.082	-2.676	-0.038	31.3	118.5	-22.3
C5	0.024	-1.327	0.322	22.2	-45.0	-119.5
C6	0.322	-0.245	-0.689	25.0	-31.8	22.3
C7	0.275	1.075	-0.382	18.7	-42.8	-80.5
C8	0.663	2.049	-1.394	-41.3	77.8	133.9
C9	0.618	3.404	-1.076	10.6	-40.7	-27.0
C10	0.184	4.156	0.155	-81.2	-97.5	-18.5
O11	-0.981	4.918	-0.134	35.6	43.2	16.0
C12	-2.190	4.272	-0.380	54.0	-27.3	7.4
H13	1.964	-6.398	1.271	61.1	-38.9	18.4
H14	0.359	-6.468	0.418	-9.7	-8.0	-5.7
H15	1.818	-4.049	1.704	13.5	11.1	15.5
H16	-0.958	-4.380	0.446	-9.0	-2.1	5.0
H17	-0.632	-3.212	1.794	-8.2	-6.3	-3.6
H18	0.568	-2.882	-0.985	-6.8	-7.9	-2.2
H19	-0.371	-1.102	1.227	-25.1	22.9	61.3
H20	0.822	-0.578	-1.644	-19.5	7.2	22.7
H21	-0.122	1.292	0.526	-22.6	27.0	56.2
H22	1.101	1.674	-2.213	28.5	-21.2	-74.0
H23	0.904	4.042	-1.870	9.4	18.1	-17.4
H24	0.922	4.758	0.514	41.9	44.8	18.7
H25	-0.060	3.371	0.932	4.4	21.0	-7.6
H26	-2.407	3.637	0.448	-17.8	-10.2	16.7
H27	-2.034	3.675	-1.235	-8.7	-23.0	-27.9
H28	-2.869	5.023	-0.577	-37.8	30.0	-3.0